## Bond dissociation enthalpies of O=S1(=O)CCC=C1c1ccc(F)cc1 (calculated, isolated molecules, 298.15 K, from a machine-learned potential, ±0.6 kcal/mol)

{"bond": "C-F", "radicals_formed": "O=S1(=O)CCC=C1c1cc[c]cc1 + [F] (fluorine atom)", "bond_dissociation_enthalpy_kcal_per_mol": 126.7}
{"bond": "C-C", "radicals_formed": "O=S1(=O)[C]=CCC1 + Fc1cc[c]cc1", "bond_dissociation_enthalpy_kcal_per_mol": 124.0}
{"bond": "C-H", "radicals_formed": "O=S1(=O)CCC=C1c1c[c]c(F)cc1 + [H] (hydrogen atom)", "bond_dissociation_enthalpy_kcal_per_mol": 115.4}
{"bond": "C-H", "radicals_formed": "O=S1(=O)CCC=C1c1[c]cc(F)cc1 + [H] (hydrogen atom)", "bond_dissociation_enthalpy_kcal_per_mol": 112.9}
{"bond": "C-H", "radicals_formed": "O=S1(=O)CC[C]=C1c1ccc(F)cc1 + [H] (hydrogen atom)", "bond_dissociation_enthalpy_kcal_per_mol": 111.6}
{"bond": "C-H", "radicals_formed": "O=S1(=O)[CH]CC=C1c1ccc(F)cc1 + [H] (hydrogen atom)", "bond_dissociation_enthalpy_kcal_per_mol": 99.3}
{"bond": "C-H", "radicals_formed": "O=S1(=O)C[CH]C=C1c1ccc(F)cc1 + [H] (hydrogen atom)", "bond_dissociation_enthalpy_kcal_per_mol": 81.6}